Electron affinities of radicals (computed, gas phase, 298.15 K, ±0.4 kcal/mol)

radical: anion | electron affinity (kcal/mol)
Cn1ncnc1[NH]: Cn1ncnc1[NH-] | 47.5